Computed heats of reaction (isolated molecules, 298.15 K, machine-learned potential, ±0.6 kcal/mol):

reaction,type,heat of reaction (kcal/mol),ΔG (kcal/mol),log10 K
N#Cc1cccc(S)c1 + C = C#N + Cc1cccc(S)c1,exchange of groups with methane,8.2,7.1,-5.2
N#Cc1cccc(S)c1 + O[N+](=O)[O-] = N#Cc1cc(S)ccc1[N+](=O)[O-] + O,nitration of the aromatic ring with nitric acid,-23.4,-21.8,16.0
CC(N)CBr = C=C(C)N + Br,loss of hydrogen bromide,11.3,0.6,-0.5
CC(N)CBr + N = CC(N)CN + Br,exchange of bromine for amino,5.4,6.1,-4.5
CC(C)CC(=O)OCO + ClCl = CC(C)(Cl)CC(=O)OCO + Cl,chlorination of a saturated carbon,-31.5,-30.4,22.3
CC(C)CC(=O)OCO + ClCl = CC(C)C(Cl)C(=O)OCO + Cl,chlorination of a saturated carbon,-26.2,-25.5,18.7
CC(C)CCCCCN + C = CCCCC(C)C + CCN,exchange of groups with methane,2.6,0.6,-0.5
CC(C)CCCCCN + C = CCC + CCCCCCN,exchange of groups with methane,4.2,2.5,-1.8